# Isomers, calculated (isolated molecules, 298.15 K)

## C12H16O4 (±0.3 kcal/mol)

isomer: ΔH relative to the lowest isomer listed (kcal/mol)
- COC(=O)[C@@H](O)[C@@H](O)CCc1ccccc1: 0.5
- COC(=O)[C@@H](O)[C@H](O)CCc1ccccc1: 0.0

## C12H15F2N3OS (±0.3 kcal/mol)

- ONc1cnnc2c1CC[C@@]1(C(F)F)CCCS[C@@H]21: 0.0
- ONc1cnnc2c1CC[C@@]1(C(F)F)CCCS[C@H]21: 2.2

## C7H15NO2SSi (±0.2 kcal/mol)

- C[Si](C)(C)/C=C\C=N/S(C)(=O)=O: 5.3
- C[Si](C)(C)/C=C/C=N\S(C)(=O)=O: 2.3
- C[Si](C)(C)/C=C\C=N\S(C)(=O)=O: 1.7
- C[Si](C)(C)/C=C/C=N/S(C)(=O)=O: 0.0

## C10H19FN3P (±0.2 kcal/mol)

- CC(C)C[P@@](C)c1n[nH]c([C@@H](C)CF)n1: 0.1
- CC(C)C[P@@](C)c1n[nH]c([C@H](C)CF)n1: 0.0

## C14H18N7O2P (±1 kcal/mol)

- C[P@@](C/C=N/O)c1ncn(C(=O)N[C@H]2CCCc3ncncc32)n1: 0.0
- COc1nc(N(N)C[C@@H](c2cccnc2)P(C)C)c2nonc2n1: 56.5

## C14H21NO3S (±0.3 kcal/mol)

- O=S(=O)(Nc1ccccc1)[C@@H]1CCCCC[C@@H]1CO: 0.0
- O=S(=O)(Nc1ccccc1)[C@@H]1CCCCC[C@H]1CO: 2.1

## C4H7NO2S (±0.4 kcal/mol)

- C[S@@](=O)C1=NCCO1: 50.2
- N=C(S)CCC(=O)O: 3.0
- COCC(=S)C(N)=O: 28.2
- NC(=O)[C@@H](O)/C=C\S: 14.1
- O=C(O)C/N=C/CS: 15.6
- C=C(C)N(S)C(=O)O: 21.0
- O/N=C/[C@@H]1COCS1: 63.3
- CC(=O)NCC(=O)S: 0.0
- CC(=O)/C(CS)=N/O: 48.8
- COC(=O)/C=N/CS: 30.5
- NC(=O)/C=C\[C@@H](O)S: 14.6
- COC(=O)N1C[C@@H]1S: 36.1

## C10H13NO2S (±0.6 kcal/mol)

- CSc1cccc(NCOC(C)=O)c1: 0.7
- CSc1cccc(NC(=O)CCO)c1: 0.0
- COc1cccc(NC(=O)CSC)c1: 7.5
- CSCC(=O)Nc1cccc(CO)c1: 2.1